Conformers, computed (gas phase, atoms numbered as in the SMILES, hydrogens last, ±0.1 kcal/mol)

C[S@](=O)/C=C\c1cccc([C@@H]2CO2)c1

conformer,shape,ΔE (kcal/mol)
1,C1-S2-C4-C5 -156°; C4-C5-C6-C7 145°; C9-C10-C11-C12 51°,0.00
2,C1-S2-C4-C5 -152°; C4-C5-C6-C7 -38°; C9-C10-C11-C12 -127°,0.42
3,C1-S2-C4-C5 -72°; C4-C5-C6-C7 -24°; C9-C10-C11-C12 -127°,0.70
4,C1-S2-C4-C5 -68°; C4-C5-C6-C7 144°; C9-C10-C11-C12 -135°,0.89

C=NC(=O)CNC(C)=O

conformer,shape,ΔE (kcal/mol)
1,C1-N2-C3-O4 -78°; N2-C3-C5-N6 -148°; C3-C5-N6-C7 58°; C5-N6-C7-C8 -169°,0.00
2,C1-N2-C3-O4 -68°; N2-C3-C5-N6 -28°; C3-C5-N6-C7 -61°; C5-N6-C7-C8 178°,0.68
3,C1-N2-C3-O4 -68°; N2-C3-C5-N6 -25°; C3-C5-N6-C7 -63°; C5-N6-C7-C8 178°,0.89
4,C1-N2-C3-O4 0°; N2-C3-C5-N6 -180°; C3-C5-N6-C7 180°; C5-N6-C7-C8 -180°,1.52

O=C[C@H]1CCCC[C@H](C[C@@H](O)B(O)O)N1

conformer,shape,ΔE (kcal/mol)
1,O1-C2-C3-C4 67°; C7-C8-C9-C10 178°; C8-C9-C10-O11 -56°; C9-C10-O11-H30 -69°; C9-C10-B12-O13 55°; hydrogen bond O14-H···O11 2.19 Å,0.00
2,O1-C2-C3-C4 18°; C7-C8-C9-C10 -174°; C8-C9-C10-O11 -169°; C9-C10-O11-H30 -59°; C9-C10-B12-O13 -109°; hydrogen bond O14-H···N15 1.98 Å,5.86

c1ncc(OC[C@H]2OCC[C@H]3NCC[C@H]32)[nH]1

conformer,shape,ΔE (kcal/mol)
1,C3-C4-O5-C6 -125°; C4-O5-C6-C7 -105°; O5-C6-C7-O8 71°; C6 on C7 equatorial; N12 on C11 equatorial; C14 on C15 axial; hydrogen bond N16-H···O8 2.00 Å,0.00
2,C3-C4-O5-C6 0°; C4-O5-C6-C7 179°; O5-C6-C7-O8 179°; C6 on C7 equatorial; N12 on C11 equatorial; C14 on C15 axial,1.02
3,C3-C4-O5-C6 130°; C4-O5-C6-C7 101°; O5-C6-C7-O8 -71°; C6 on C7 equatorial; N12 on C11 equatorial; C14 on C15 axial; hydrogen bond N16-H···O8 1.95 Å,1.17
4,C3-C4-O5-C6 -1°; C4-O5-C6-C7 -179°; O5-C6-C7-O8 71°; C6 on C7 equatorial; N12 on C11 equatorial; C14 on C15 axial,1.35
5,C3-C4-O5-C6 -2°; C4-O5-C6-C7 -78°; O5-C6-C7-O8 -176°; C6 on C7 equatorial; N12 on C11 equatorial; C14 on C15 axial,1.46

c1ncc(OC[C@H]2OCC[C@H]3NCC[C@@H]32)[nH]1

conformer,shape,ΔE (kcal/mol)
1,C3-C4-O5-C6 -125°; C4-O5-C6-C7 -105°; O5-C6-C7-O8 71°; C6 on C7 equatorial; N12 on C11 equatorial; C14 on C15 equatorial; hydrogen bond N16-H···O8 1.99 Å,0.00
2,C3-C4-O5-C6 -4°; C4-O5-C6-C7 -79°; O5-C6-C7-O8 175°; C6 on C7 equatorial; N12 on C11 equatorial; C14 on C15 equatorial,1.40
3,C3-C4-O5-C6 -2°; C4-O5-C6-C7 180°; O5-C6-C7-O8 69°; C6 on C7 equatorial; N12 on C11 equatorial; C14 on C15 equatorial,1.43
4,C3-C4-O5-C6 2°; C4-O5-C6-C7 -177°; O5-C6-C7-O8 -71°; C6 on C7 equatorial; N12 on C11 equatorial; C14 on C15 equatorial,1.45
5,C3-C4-O5-C6 -18°; C4-O5-C6-C7 95°; O5-C6-C7-O8 -78°; C6 on C7 equatorial; N12 on C11 equatorial; C14 on C15 equatorial,2.47

c1ncc(OC[C@H]2OCC[C@@H]3NCC[C@H]23)[nH]1

conformer,shape,ΔE (kcal/mol)
1,C3-C4-O5-C6 -125°; C4-O5-C6-C7 -106°; O5-C6-C7-O8 71°; C6 on C7 equatorial; N12 on C11 axial; C14 on C15 equatorial; hydrogen bond N16-H···O8 2.01 Å,0.00
2,C3-C4-O5-C6 -3°; C4-O5-C6-C7 -178°; O5-C6-C7-O8 71°; C6 on C7 equatorial; N12 on C11 axial; C14 on C15 equatorial,1.24
3,C3-C4-O5-C6 -9°; C4-O5-C6-C7 -101°; O5-C6-C7-O8 -66°; C6 on C7 equatorial; N12 on C11 axial; C14 on C15 equatorial,1.28
4,C3-C4-O5-C6 10°; C4-O5-C6-C7 76°; O5-C6-C7-O8 67°; C6 on C7 equatorial; N12 on C11 axial; C14 on C15 equatorial,1.31